Bond dissociation enthalpy by substituent, calculated (gas phase, 298.15 K, ±2 kJ/mol):

substituent,molecule,product,bond dissociation enthalpy (kJ/mol)
dimethylamino,CCCCCN(C)C,CC[CH]CCN(C)C + [H],413.4
H,CCCCC,CC[CH]CC + [H],413.8
ethyl,CCCCCCC,CC[CH]CCCC + [H],413.8
benzyl,CCCCCCc1ccccc1,CC[CH]CCCc1ccccc1 + [H],414.1
chloromethyl,CCCCCCCl,CC[CH]CCCCl + [H],414.1
acetamido,CCCCCNC(C)=O,CC[CH]CCNC(C)=O + [H],414.8
trifluoromethyl,CCCCCC(F)(F)F,CC[CH]CCC(F)(F)F + [H],415.1
formyl,CCCCCC=O,CC[CH]CCC=O + [H],415.2

substituent,molecule,product,bond dissociation enthalpy (kJ/mol)
H,CC(=O)OC(=O)CCF,CC(=O)O[C]=O + [CH2]CF,375.0
methyl,CCC(=O)OC(=O)CCF,CCC(=O)O[C]=O + [CH2]CF,376.0
hydroxymethyl,O=C(CCO)OC(=O)CCF,O=[C]OC(=O)CCO + [CH2]CF,377.1
carbamoyl,NC(=O)CC(=O)OC(=O)CCF,NC(=O)CC(=O)O[C]=O + [CH2]CF,377.6
benzyl,O=C(CCF)OC(=O)CCc1ccccc1,O=[C]OC(=O)CCc1ccccc1 + [CH2]CF,377.6
silyl,O=C(C[SiH3])OC(=O)CCF,O=[C]OC(=O)C[SiH3] + [CH2]CF,381.1
nitro,O=C(CCF)OC(=O)C[N+](=O)[O-],O=[C]OC(=O)C[N+](=O)[O-] + [CH2]CF,384.5